**Calculated reaction energies (isolated molecules, 298.15 K, machine-learned potential, ±0.02 eV)**

reaction: type | reaction enthalpy (eV) | Gibbs energy of reaction (eV)
C=NC(=O)CC(=O)O + ClCl (chlorine) ⇌ C=NC(=O)C(Cl)C(=O)O + Cl (hydrogen chloride): chlorination of a saturated carbon | -0.927 | -0.904
C=NC(=O)CC(F)F + [H][H] (hydrogen) ⇌ CNC(=O)CC(F)F: hydrogenation of the C=N bond | -1.643 | -1.298
C=NC(=O)CC1CCC1 + [H][H] (hydrogen) ⇌ CNC(=O)CC1CCC1: hydrogenation of the C=N bond | -1.581 | -1.232